Conformers, calculated (gas phase, atoms numbered as in the SMILES, hydrogens last, from a machine-learned potential, ±0.004 eV):

C=C[C@H](OC/C=C\[N+](=O)[O-])c1ccc(F)cc1

conformer	shape	ΔE (eV)
1	C1-C2-C3-O4 1°; C2-C3-O4-C5 170°; C3-O4-C5-C6 179°; O4-C5-C6-C7 178°; C6-C7-N8-O9 -179°	0.000
2	C1-C2-C3-O4 134°; C2-C3-O4-C5 167°; C3-O4-C5-C6 -177°; O4-C5-C6-C7 177°; C6-C7-N8-O9 2°	0.002
3	C1-C2-C3-O4 -120°; C2-C3-O4-C5 69°; C3-O4-C5-C6 178°; O4-C5-C6-C7 -180°; C6-C7-N8-O9 1°	0.020
4	C1-C2-C3-O4 -124°; C2-C3-O4-C5 170°; C3-O4-C5-C6 -179°; O4-C5-C6-C7 180°; C6-C7-N8-O9 -1°	0.020
5	C1-C2-C3-O4 -5°; C2-C3-O4-C5 -78°; C3-O4-C5-C6 -92°; O4-C5-C6-C7 146°; C6-C7-N8-O9 -161°	0.063

C=C[C@H](OC/C=C/[N+](=O)[O-])c1ccco1

conformer	shape	ΔE (eV)
1	C1-C2-C3-O4 -121°; C2-C3-O4-C5 175°; C3-O4-C5-C6 97°; O4-C5-C6-C7 9°; C6-C7-N8-O9 176°	0.000
2	C1-C2-C3-O4 -9°; C2-C3-O4-C5 -74°; C3-O4-C5-C6 -98°; O4-C5-C6-C7 -5°; C6-C7-N8-O9 -174°	0.003
3	C1-C2-C3-O4 -118°; C2-C3-O4-C5 75°; C3-O4-C5-C6 -179°; O4-C5-C6-C7 1°; C6-C7-N8-O9 -179°	0.009
4	C1-C2-C3-O4 -119°; C2-C3-O4-C5 69°; C3-O4-C5-C6 -179°; O4-C5-C6-C7 2°; C6-C7-N8-O9 0°	0.014
5	C1-C2-C3-O4 -11°; C2-C3-O4-C5 -78°; C3-O4-C5-C6 169°; O4-C5-C6-C7 -1°; C6-C7-N8-O9 1°	0.035

C=C[C@H](OC/C=C\[N+](=O)[O-])c1ccco1

conformer	shape	ΔE (eV)
1	C1-C2-C3-O4 141°; C2-C3-O4-C5 177°; C3-O4-C5-C6 91°; O4-C5-C6-C7 -137°; C6-C7-N8-O9 -19°	0.000
2	C1-C2-C3-O4 -124°; C2-C3-O4-C5 174°; C3-O4-C5-C6 -180°; O4-C5-C6-C7 179°; C6-C7-N8-O9 178°	0.004
3	C1-C2-C3-O4 -1°; C2-C3-O4-C5 171°; C3-O4-C5-C6 180°; O4-C5-C6-C7 178°; C6-C7-N8-O9 -179°	0.008
4	C1-C2-C3-O4 -9°; C2-C3-O4-C5 -78°; C3-O4-C5-C6 -87°; O4-C5-C6-C7 147°; C6-C7-N8-O9 -156°	0.020
5	C1-C2-C3-O4 -117°; C2-C3-O4-C5 70°; C3-O4-C5-C6 180°; O4-C5-C6-C7 -178°; C6-C7-N8-O9 -1°	0.022

C=C[C@H](OC/C=C/[SiH3])SC

conformer	shape	ΔE (eV)
1	C1-C2-C3-O4 4°; C2-C3-O4-C5 161°; C3-O4-C5-C6 -81°; O4-C5-C6-C7 -5°; C2-C3-S9-C10 61°	0.000
2	C1-C2-C3-O4 5°; C2-C3-O4-C5 165°; C3-O4-C5-C6 170°; O4-C5-C6-C7 -4°; C2-C3-S9-C10 63°	0.011
3	C1-C2-C3-O4 6°; C2-C3-O4-C5 169°; C3-O4-C5-C6 -67°; O4-C5-C6-C7 124°; C2-C3-S9-C10 62°	0.015
4	C1-C2-C3-O4 -133°; C2-C3-O4-C5 160°; C3-O4-C5-C6 -82°; O4-C5-C6-C7 -5°; C2-C3-S9-C10 -76°	0.094
5	C1-C2-C3-O4 -109°; C2-C3-O4-C5 -55°; C3-O4-C5-C6 -165°; O4-C5-C6-C7 2°; C2-C3-S9-C10 -179°	0.118

C=C[C@H](OC/C=C/[SiH3])[Si](C)(C)C

conformer	shape	ΔE (eV)
1	C1-C2-C3-O4 15°; C2-C3-O4-C5 78°; C3-O4-C5-C6 -170°; O4-C5-C6-C7 4°; C2-C3-Si9-C10 69°	0.000
2	C1-C2-C3-O4 15°; C2-C3-O4-C5 80°; C3-O4-C5-C6 74°; O4-C5-C6-C7 -124°; C2-C3-Si9-C10 -52°	0.013
3	C1-C2-C3-O4 -137°; C2-C3-O4-C5 69°; C3-O4-C5-C6 -177°; O4-C5-C6-C7 1°; C2-C3-Si9-C10 60°	0.022
4	C1-C2-C3-O4 17°; C2-C3-O4-C5 78°; C3-O4-C5-C6 -173°; O4-C5-C6-C7 -127°; C2-C3-Si9-C10 67°	0.040
5	C1-C2-C3-O4 -137°; C2-C3-O4-C5 69°; C3-O4-C5-C6 -175°; O4-C5-C6-C7 -127°; C2-C3-Si9-C10 60°	0.056

C=C[C@H](OC/C=C\[Si](C)(C)C)C(F)F

conformer	shape	ΔE (eV)
1	C1-C2-C3-O4 7°; C2-C3-O4-C5 89°; C3-O4-C5-C6 73°; O4-C5-C6-C7 -129°; C6-C7-Si8-C9 -179°	0.000
2	C1-C2-C3-O4 -3°; C2-C3-O4-C5 138°; C3-O4-C5-C6 -70°; O4-C5-C6-C7 131°; C6-C7-Si8-C9 57°	0.006
3	C1-C2-C3-O4 9°; C2-C3-O4-C5 86°; C3-O4-C5-C6 -174°; O4-C5-C6-C7 139°; C6-C7-Si8-C9 -65°	0.032
4	C1-C2-C3-O4 -124°; C2-C3-O4-C5 70°; C3-O4-C5-C6 179°; O4-C5-C6-C7 -118°; C6-C7-Si8-C9 175°	0.073